Calculated acidities of COc1cscc1O (isolated molecules, 298.15 K, from a machine-learned potential, ±0.5 kcal/mol):

| ion formed | atom | deprotonation enthalpy (kcal/mol) |
| --- | --- | --- |
| COc1cscc1[O-] | O | 349.8 |